## Vibrations of O[C@H]1CCC[C@H](S)N1, C5H11NOS (computed, isolated molecules, harmonic)

Vibrational wavenumbers, cm⁻¹: 129, 136, 220, 245, 325, 332, 358, 392, 451, 499, 532, 624, 708, 784, 834, 876, 902, 913, 963, 994, 1062, 1070, 1115, 1136, 1142, 1188, 1220, 1262, 1298, 1309, 1341, 1362, 1375, 1381, 1397, 1453, 1478, 1488, 1495, 1505, 2710, 3026, 3026, 3037, 3042, 3085, 3088, 3093, 3100, 3473, 3818
Zero-point energy: 429 kJ/mol
Entropy at 298.15 K (vibrations below 60 cm^-1 counted as 60): 368.5 J/(mol K)
Rotational constants (GHz): 2.490, 1.375, 1.080